**Bonds broken and formed (computed, isolated molecules, 298.15 K, bond dissociation enthalpies in kJ/mol, from a machine-learned potential, ±2 kJ/mol)**

C=CCC(=O)c1cccc(Br)c1 + [H][H] -> C=CCC=O + Brc1ccccc1: ΔH -2 kJ/mol
  broken: C-C in C=CCC(=O)c1cccc(Br)c1 407, H-H in [H][H] 435
  formed: C-H in C=CCC=O 372, C-H in Brc1ccccc1 472